# Tautomeric equilibria, computed (isolated molecules, 298.15 K, ±1.7 kJ/mol)

tautomer A,tautomer B,ΔH (A to B) (kJ/mol),ΔG (A to B) (kJ/mol)
CC(C)c1cc(Cl)[nH]n1,CC(C)c1cc(Cl)n[nH]1,-3.6,-3.4
CC(C)c1cc(N(C)C)n[nH]1,CC(C)c1cc(N(C)C)[nH]n1,7.3,7.4
CC(C)C1=NNC(=N)C1,CC(C)c1cc(N)[nH]n1,-47.1,-48.4
CC(C)c1cc(N)n[nH]1,CC(C)c1cc(N)[nH]n1,8.1,6.6
CC(C)C1=NN=C(N)C1,CC(C)c1cc(N)[nH]n1,-47.4,-48.8
CC(C)c1cc(=N)[nH][nH]1,CC(C)c1cc(N)[nH]n1,-75.6,-79.2
CC(C)c1cc([N+](=O)[O-])n[nH]1,CC(C)c1cc([N+](=O)[O-])[nH]n1,-1.3,-0.6
CC(C)C1=CC(=[N+]([O-])O)N=N1,CC(C)c1cc([N+](=O)[O-])[nH]n1,-101.3,-102.7
CC(C)C1=CC([N+](=O)[O-])N=N1,CC(C)c1cc([N+](=O)[O-])[nH]n1,-119.2,-117.5
CC(C)c1cc[nH]n1,CC(C)c1ccn[nH]1,2.8,2.8
CCc1cc(-c2cccs2)n[nH]1,CCc1cc(-c2cccs2)[nH]n1,2.5,2.2